A molecule relaxed and distorted, calculated positions (Å). Atoms in the order of the SMILES, hydrogens last

## CP(C)COC(=O)/C=C/C=O

0.852 eV higher:
atom x y z
C1 1.068 -2.173 -0.039
P2 0.219 -2.237 -1.663
C3 -1.370 -2.513 -0.927
C4 0.131 -0.436 -2.057
O5 -0.401 0.382 -0.994
C6 0.498 1.057 -0.259
O7 1.689 1.041 -0.438
C8 -0.187 1.823 0.809
C9 0.506 2.593 1.653
C10 -0.183 3.352 2.708
O11 0.388 4.074 3.493
H12 1.102 -3.183 0.369
H13 2.089 -1.818 -0.168
H14 0.552 -1.528 0.672
H15 -2.185 -2.439 -1.947
H16 -1.805 -1.771 -0.344
H17 -1.588 -3.501 -0.674
H18 -0.546 -0.299 -2.899
H19 1.121 -0.074 -2.327
H20 -1.264 1.738 0.875
H21 1.583 2.676 1.580
H22 -1.279 3.222 2.747

Relaxed:
atom x y z
C1 1.068 -2.173 -0.039
P2 0.219 -2.237 -1.663
C3 -1.506 -2.501 -1.097
C4 0.131 -0.436 -2.057
O5 -0.401 0.382 -0.994
C6 0.498 1.057 -0.259
O7 1.689 1.041 -0.438
C8 -0.187 1.823 0.809
C9 0.506 2.593 1.653
C10 -0.183 3.352 2.708
O11 0.388 4.074 3.493
H12 1.102 -3.183 0.369
H13 2.089 -1.818 -0.168
H14 0.552 -1.528 0.672
H15 -2.185 -2.439 -1.947
H16 -1.805 -1.771 -0.344
H17 -1.588 -3.501 -0.674
H18 -0.546 -0.299 -2.899
H19 1.121 -0.074 -2.327
H20 -1.264 1.738 0.875
H21 1.583 2.676 1.580
H22 -1.279 3.222 2.747